Bond strengths, calculated (isolated molecules, 298.15 K, ±2 kJ/mol):

**CCC1CCCC(C#N)C1**

{"bond": "C-C", "radicals_formed": "ethyl radical ([CH2]C) + N#CC1C[CH]CCC1", "bond_dissociation_enthalpy_kj_per_mol": 368.1}
{"bond": "C-C", "radicals_formed": "methyl radical ([CH3]) + [CH2]C1CCCC(C#N)C1", "bond_dissociation_enthalpy_kj_per_mol": 374.9}
{"bond": "C-H", "radicals_formed": "CCC1CCC[C](C#N)C1 + hydrogen atom ([H])", "bond_dissociation_enthalpy_kj_per_mol": 377.8}
{"bond": "C-H", "radicals_formed": "CC[C]1CCCC(C#N)C1 + hydrogen atom ([H])", "bond_dissociation_enthalpy_kj_per_mol": 409.1}
{"bond": "C-H", "radicals_formed": "C[CH]C1CCCC(C#N)C1 + hydrogen atom ([H])", "bond_dissociation_enthalpy_kj_per_mol": 413.3}
{"bond": "C-H", "radicals_formed": "CCC1C[CH]CC(C#N)C1 + hydrogen atom ([H])", "bond_dissociation_enthalpy_kj_per_mol": 414.6}
{"bond": "C-H", "radicals_formed": "CCC1[CH]CCC(C#N)C1 + hydrogen atom ([H])", "bond_dissociation_enthalpy_kj_per_mol": 415.7}
{"bond": "C-H", "radicals_formed": "CCC1[CH]C(C#N)CCC1 + hydrogen atom ([H])", "bond_dissociation_enthalpy_kj_per_mol": 419.2}
{"bond": "C-H", "radicals_formed": "CCC1CC[CH]C(C#N)C1 + hydrogen atom ([H])", "bond_dissociation_enthalpy_kj_per_mol": 419.7}
{"bond": "C-H", "radicals_formed": "[CH2]CC1CCCC(C#N)C1 + hydrogen atom ([H])", "bond_dissociation_enthalpy_kj_per_mol": 422.7}
{"bond": "C-C", "radicals_formed": "CCC1C[CH]CCC1 + [C]#N", "bond_dissociation_enthalpy_kj_per_mol": 504.7}

**NCc1ncc(-c2ccccc2)cn1**

{"bond": "C-N", "radicals_formed": "amino radical ([NH2]) + [CH2]c1ncc(-c2ccccc2)cn1", "bond_dissociation_enthalpy_kj_per_mol": 315.7}
{"bond": "C-H", "radicals_formed": "N[CH]c1ncc(-c2ccccc2)cn1 + hydrogen atom ([H])", "bond_dissociation_enthalpy_kj_per_mol": 316.2}
{"bond": "C-C", "radicals_formed": "[CH2]N + [c]1ncc(-c2ccccc2)cn1", "bond_dissociation_enthalpy_kj_per_mol": 398.1}
{"bond": "N-H", "radicals_formed": "[NH]Cc1ncc(-c2ccccc2)cn1 + hydrogen atom ([H])", "bond_dissociation_enthalpy_kj_per_mol": 417.8}
{"bond": "C-H", "radicals_formed": "NCc1n[c]c(-c2ccccc2)cn1 + hydrogen atom ([H])", "bond_dissociation_enthalpy_kj_per_mol": 442.3}
{"bond": "C-H", "radicals_formed": "NCc1ncc(-c2[c]cccc2)cn1 + hydrogen atom ([H])", "bond_dissociation_enthalpy_kj_per_mol": 471.6}
{"bond": "C-H", "radicals_formed": "NCc1ncc(-c2c[c]ccc2)cn1 + hydrogen atom ([H])", "bond_dissociation_enthalpy_kj_per_mol": 472.3}
{"bond": "C-H", "radicals_formed": "NCc1ncc(-c2cc[c]cc2)cn1 + hydrogen atom ([H])", "bond_dissociation_enthalpy_kj_per_mol": 473.4}
{"bond": "C-C", "radicals_formed": "NCc1nc[c]cn1 + phenyl radical ([c]1ccccc1)", "bond_dissociation_enthalpy_kj_per_mol": 501.4}